Computed positions (Å) and forces (eV/Å, ±0.009), distorted molecules. Atoms in the order of the SMILES, hydrogens last

COC[C@H]1C(=O)NC(=O)[C@@H]1[S@@](C)=O

Energy above the relaxed shape: 0.581 eV

24
positions, forces
C -3.285 -0.029 0.654 0.012 -0.018 0.057
O -1.970 -0.256 0.193 0.580 -0.146 -0.115
C -1.085 -0.526 1.257 0.821 -0.235 0.605
C 0.345 -0.877 0.748 -6.106 1.509 -7.340
C 0.177 -2.124 -0.186 0.769 0.020 1.054
O -0.243 -3.196 0.157 -0.154 0.008 -0.168
N 0.691 -1.832 -1.441 -0.150 0.204 0.162
C 1.048 -0.514 -1.623 -0.058 -0.146 0.196
O 1.499 -0.047 -2.640 -0.018 0.036 -0.002
C 0.781 0.209 -0.315 0.616 -0.365 0.983
S 2.302 0.959 0.360 0.042 0.133 -0.200
C 2.353 2.357 -0.755 0.046 0.052 0.047
O 1.913 1.470 1.695 -0.020 -0.008 -0.003
H -3.318 0.820 1.342 0.007 -0.008 -0.004
H -3.898 0.189 -0.215 0.033 -0.010 0.003
H -3.677 -0.913 1.163 0.006 0.010 -0.003
H -1.437 -1.381 1.843 -0.104 0.037 0.015
H -0.989 0.344 1.915 -0.111 0.025 0.030
H 0.966 -1.037 1.463 3.942 -0.957 4.552
H 0.750 -2.516 -2.178 -0.072 -0.009 -0.007
H 0.059 1.010 -0.475 -0.096 -0.134 0.159
H 2.393 1.986 -1.777 0.004 -0.001 -0.009
H 1.462 2.959 -0.582 0.013 -0.014 0.000
H 3.245 2.927 -0.508 -0.005 0.015 -0.015

C#CC/C=C\C=C/C(C)C

Energy above the relaxed shape: 2.478 eV

24
positions, forces
C -3.949 2.280 2.623 0.097 0.017 -0.017
C -2.799 2.341 2.269 -0.030 -0.171 -0.344
C -1.410 2.407 1.810 0.806 -0.415 3.677
C -1.107 1.827 0.574 -8.390 9.661 -4.386
C -0.538 0.999 -0.119 4.927 -6.514 -2.103
C 0.274 0.079 0.661 0.983 -1.320 -0.472
C 1.029 -0.914 0.165 0.062 -0.037 0.225
C 1.220 -1.300 -1.270 0.001 -0.020 0.014
C 2.705 -1.256 -1.628 -0.038 0.007 -0.016
C 0.652 -2.698 -1.514 0.006 0.039 -0.033
H -4.961 2.223 2.941 0.016 0.014 0.008
H -1.054 3.432 1.933 0.080 -0.103 -0.346
H -0.792 1.783 2.452 -0.054 0.313 1.334
H -1.858 2.603 -0.329 1.798 -1.828 2.290
H -0.554 0.854 -1.192 -0.300 0.407 0.199
H 0.262 0.198 1.738 -0.004 0.006 -0.025
H 1.574 -1.531 0.875 0.030 -0.038 -0.011
H 0.691 -0.596 -1.914 0.002 0.000 -0.019
H 3.115 -0.258 -1.484 0.010 0.008 0.002
H 2.860 -1.547 -2.667 0.004 -0.003 0.000
H 3.268 -1.947 -0.998 -0.001 -0.001 0.002
H 0.803 -3.002 -2.550 -0.001 0.001 0.005
H -0.414 -2.731 -1.294 -0.010 -0.009 0.002
H 1.152 -3.426 -0.874 0.008 -0.012 0.014

N#C[C@H]1COC(=O)[C@H]1CN

Energy above the relaxed shape: 1.189 eV

18
positions, forces
N -2.565 -0.331 -1.595 -3.838 -0.075 -0.417
C -1.439 -0.328 -1.579 4.194 0.181 0.958
C -0.005 -0.297 -1.283 1.276 -0.187 -1.514
C 0.627 1.122 -1.239 -3.756 1.230 -3.490
O 1.698 1.087 -0.459 3.314 -0.545 2.792
C 1.692 0.037 0.391 2.409 -0.811 3.669
O 2.538 -0.131 1.351 -3.947 0.848 -4.635
C 0.451 -0.845 0.045 0.443 -0.271 1.900
C -0.571 -0.752 1.233 -2.331 2.363 -4.416
N -0.931 0.758 1.449 1.607 -2.665 -1.026
H 0.558 -0.848 -2.090 -0.754 0.363 0.709
H -0.146 1.821 -0.854 0.602 -0.274 -0.164
H 0.941 1.450 -2.268 -0.373 -0.269 0.972
H 0.842 -1.860 -0.026 -0.284 -0.054 0.029
H -0.140 -1.170 2.034 1.440 -1.486 3.096
H -1.498 -1.354 0.913 1.265 1.148 0.645
H -1.826 0.756 1.857 -1.093 0.289 0.684
H -0.252 1.086 2.122 -0.173 0.216 0.210